**Conformers of O=C(O)[C@@H](O)[C@H](O)COC(F)(F)F (computed, isolated molecules, atoms numbered as in the SMILES, hydrogens last, from a machine-learned potential, ±0.1 kcal/mol)**

conformer	shape	energy above the lowest (kcal/mol)
1	O1-C2-O3-H14 -1°; O1-C2-C4-O5 3°; C2-C4-O5-H16 -9°; C2-C4-C6-O7 -63°; C4-C6-O7-H18 -47°; hydrogen bond O5-H···O1 2.05 Å; hydrogen bond O7-H···O5 2.26 Å	0.00
2	O1-C2-O3-H14 -173°; O1-C2-C4-O5 9°; C2-C4-O5-H16 -11°; C2-C4-C6-O7 65°; C4-C6-O7-H18 -172°; hydrogen bond O3-H···O7 1.83 Å; hydrogen bond O5-H···O1 2.02 Å	0.76
3	O1-C2-O3-H14 -180°; O1-C2-C4-O5 -173°; C2-C4-O5-H16 92°; C2-C4-C6-O7 -78°; C4-C6-O7-H18 -175°; hydrogen bond O3-H···O5 1.96 Å; hydrogen bond O5-H···O7 2.04 Å	2.20
4	O1-C2-O3-H14 -180°; O1-C2-C4-O5 176°; C2-C4-O5-H16 158°; C2-C4-C6-O7 -170°; C4-C6-O7-H18 -177°; hydrogen bond O3-H···O5 1.89 Å; hydrogen bond O5-H···O7 2.07 Å	2.26
5	O1-C2-O3-H14 1°; O1-C2-C4-O5 170°; C2-C4-O5-H16 60°; C2-C4-C6-O7 -66°; C4-C6-O7-H18 -173°	2.71